**Conformers, computed (isolated molecules, atoms numbered as in the SMILES, hydrogens last, ±0.1 kcal/mol)**

CP(C)[C@@H]1CNC[C@@H]1/C=C\[C@@H]1CCc2cc3ccnnc3cc21:

conformer: shape | ΔE (kcal/mol)
1: C1-P2-C4-C5 -162°; C7-C8-C9-C10 123°; C9-C10-C11-C12 -153° | 0.00
2: C1-P2-C4-C5 -161°; C7-C8-C9-C10 122°; C9-C10-C11-C12 -152° | 0.01
3: C1-P2-C4-C5 39°; C7-C8-C9-C10 145°; C9-C10-C11-C12 -112° | 0.93
4: C1-P2-C4-C5 -63°; C7-C8-C9-C10 122°; C9-C10-C11-C12 68° | 1.92
5: C1-P2-C4-C5 -60°; C7-C8-C9-C10 110°; C9-C10-C11-C12 71° | 2.14

CP(C)[C@@H]1CNC[C@@H]1/C=C\[C@H]1CCc2cc3ccnnc3cc21:

1: C1-P2-C4-C5 -163°; C7-C8-C9-C10 132°; C9-C10-C11-C12 101° | 0.00
2: C1-P2-C4-C5 -67°; C7-C8-C9-C10 129°; C9-C10-C11-C12 -72° | 0.74
3: C1-P2-C4-C5 -61°; C7-C8-C9-C10 149°; C9-C10-C11-C12 134° | 0.97
4: C1-P2-C4-C5 -63°; C7-C8-C9-C10 143°; C9-C10-C11-C12 112° | 1.45
5: C1-P2-C4-C5 -53°; C7-C8-C9-C10 125°; C9-C10-C11-C12 149° | 1.79

CP(C)[C@@H]1CNC[C@@H]1/C=N\O:

1: C1-P2-C4-C5 -62°; C7-C8-C9-N10 135°; C9-N10-O11-H26 -177° | 0.00
2: C1-P2-C4-C5 -170°; C7-C8-C9-N10 81°; C9-N10-O11-H26 178° | 0.48
3: C1-P2-C4-C5 -60°; C7-C8-C9-N10 158°; C9-N10-O11-H26 -177° | 1.15
4: C1-P2-C4-C5 -149°; C7-C8-C9-N10 164°; C9-N10-O11-H26 -178° | 1.93
5: C1-P2-C4-C5 173°; C7-C8-C9-N10 127°; C9-N10-O11-H26 -179° | 2.79

CP(C)[C@@H]1CNC[C@H]1/C=N/O:

1: C1-P2-C4-C5 -77°; C7-C8-C9-N10 -122°; C9-N10-O11-H26 -180° | 0.00
2: C1-P2-C4-C5 -178°; C7-C8-C9-N10 120°; C9-N10-O11-H26 180° | 1.05
3: C1-P2-C4-C5 -76°; C7-C8-C9-N10 -120°; C9-N10-O11-H26 -180° | 1.31
4: C1-P2-C4-C5 -58°; C7-C8-C9-N10 -118°; C9-N10-O11-H26 179° | 2.13
5: C1-P2-C4-C5 166°; C7-C8-C9-N10 120°; C9-N10-O11-H26 180° | 2.36

CP(C)[C@@H]1CNC[C@H]1/C=N\O:

1: C1-P2-C4-C5 -77°; C7-C8-C9-N10 -117°; C9-N10-O11-H26 180° | 0.00
2: C1-P2-C4-C5 167°; C7-C8-C9-N10 -112°; C9-N10-O11-H26 -179° | 1.20
3: C1-P2-C4-C5 -178°; C7-C8-C9-N10 -118°; C9-N10-O11-H26 179° | 1.45
4: C1-P2-C4-C5 44°; C7-C8-C9-N10 -81°; C9-N10-O11-H26 -178° | 2.12

CP(C)[C@@H]1CNC[C@@H]1CC(N)=O:

1: C1-P2-C4-C5 -65°; C7-C8-C9-C10 -49°; C8-C9-C10-N11 -100°; C9-C10-N11-H28 14° | 0.00
2: C1-P2-C4-C5 -61°; C7-C8-C9-C10 164°; C8-C9-C10-N11 155°; C9-C10-N11-H28 -173° | 0.79
3: C1-P2-C4-C5 -60°; C7-C8-C9-C10 163°; C8-C9-C10-N11 156°; C9-C10-N11-H28 -25° | 1.06
4: C1-P2-C4-C5 38°; C7-C8-C9-C10 173°; C8-C9-C10-N11 104°; C9-C10-N11-H28 -15° | 1.71
5: C1-P2-C4-C5 -68°; C7-C8-C9-C10 70°; C8-C9-C10-N11 -156°; C9-C10-N11-H28 -10° | 1.89